Isomers, computed (gas phase, 298.15 K)

C17H30N2O3S (±1.4 kJ/mol):

| isomer | enthalpy above the lowest of these (kJ/mol) |
| --- | --- |
| CNCCO[C@@]12CC[C@H](/C=N/[C@H]3OCCCS3)C[C@@H]1CCOC2 | 21.4 |
| CNCCO[C@@]12CC[C@@H](/C=N\[C@@H]3OCCCS3)C[C@@H]1CCOC2 | 15.6 |
| CNCCO[C@@]12CC[C@H](/C=N/[C@@H]3OCCCS3)C[C@H]1CCOC2 | 7.8 |
| CNCCO[C@@]12CC[C@@H](/C=N\[C@@H]3OCCCS3)C[C@H]1CCOC2 | 0.0 |

C3H3ClN4O2 (±1.9 kJ/mol):

| isomer | enthalpy above the lowest of these (kJ/mol) |
| --- | --- |
| COC(=O)n1nnnc1Cl | 7.8 |
| O=COCn1nnc(Cl)n1 | 1.2 |
| COC(=O)n1nnc(Cl)n1 | 0.0 |

C5H5F3N2OS (±2 kJ/mol):

| isomer | enthalpy above the lowest of these (kJ/mol) |
| --- | --- |
| CC#CNC(=S)NOC(F)(F)F | 182.9 |
| C[S@@](=O)c1cc(C(F)(F)F)n[nH]1 | 0.0 |

C12H15N7O3S (±4 kJ/mol):

| isomer | enthalpy above the lowest of these (kJ/mol) |
| --- | --- |
| NS(=O)(=O)[C@@H]1C[C@@H](Nc2ccoc2)C[C@H]1/N=N/c1cnnnc1 | 245.9 |
| O=CN(c1cn[nH]c1/C=C\n1nccn1)S(=O)(=O)[C@@H]1CCCN1 | 48.6 |
| O=C(Nc1snnc1O[C@@H]1CCC[C@H]2NCN[C@H]21)c1ncno1 | 43.0 |
| N#C[C@@H]1[C@@H](NC(=O)C2COC2)[C@H](C(N)=O)[C@H]1SCc1nn[nH]n1 | 29.3 |
| NS(=O)(=O)[C@@]1(CN(/C=N/O)c2nnc[nH]2)Cc2cccnc2C1 | 0.0 |

C7H5F3N2O2 (±1 kJ/mol):

| isomer | enthalpy above the lowest of these (kJ/mol) |
| --- | --- |
| O/N=C\c1ccc(OC(F)(F)F)nc1 | 7.6 |
| O/N=C/c1ccc(OC(F)(F)F)nc1 | 0.0 |

C10H18OS (±0.9 kJ/mol):

| isomer | enthalpy above the lowest of these (kJ/mol) |
| --- | --- |
| C=C[C@@H](S/C=C/COC)C(C)C | 1.6 |
| C=C[C@@H](S/C=C\COC)C(C)C | 0.0 |